Vibrations (calculated, gas phase, harmonic):

**FC(F)(F)[C@H]1CC[C@H]2CCC[C@H]2C1, C10H15F3**

Harmonic vibrations (cm^-1): 60, 74, 94, 155, 183, 208, 261, 298, 336, 352, 408, 420, 472, 562, 576, 585, 607, 671, 702, 789, 798, 829, 868, 904, 908, 909, 933, 952, 994, 1028, 1042, 1047, 1070, 1094, 1116, 1140, 1147, 1182, 1192, 1217, 1223, 1246, 1260, 1286, 1290, 1298, 1311, 1324, 1331, 1341, 1355, 1363, 1381, 1382, 1401, 1402, 1432, 1492, 1495, 1496, 1500, 1514, 1525, 3017, 3028, 3034, 3036, 3042, 3049, 3050, 3055, 3068, 3072, 3088, 3093, 3097, 3103, 3117
Zero-point energy: 632.7 kJ/mol
Entropy at 298.15 K (vibrations below 60 cm^-1 counted as 60): 440.3 J/(mol K)
Rotational constants (GHz): 1.535, 0.497, 0.447

**FC(F)(F)[C@H]1CC[C@@H]2CCC[C@H]2C1, C10H15F3**

Harmonic vibrations (cm^-1): 58, 68, 87, 147, 173, 214, 266, 300, 307, 331, 411, 458, 473, 500, 560, 576, 587, 627, 708, 770, 793, 837, 871, 891, 916, 928, 940, 977, 1005, 1027, 1041, 1075, 1090, 1112, 1134, 1146, 1149, 1160, 1211, 1216, 1221, 1252, 1268, 1282, 1293, 1304, 1314, 1324, 1328, 1332, 1351, 1352, 1378, 1381, 1408, 1411, 1428, 1491, 1496, 1496, 1501, 1509, 1521, 2972, 2985, 3018, 3030, 3037, 3038, 3040, 3047, 3066, 3076, 3089, 3092, 3098, 3101, 3116
Zero-point energy: 631.6 kJ/mol
Entropy at 298.15 K (vibrations below 60 cm^-1 counted as 60): 444.0 J/(mol K)
Rotational constants (GHz): 1.799, 0.437, 0.385

**FC(F)(F)[C@H]1CC[C@@H]2CCC[C@@H]2C1, C10H15F3**

Harmonic vibrations (cm^-1): 64, 67, 100, 156, 172, 212, 264, 294, 317, 332, 401, 459, 474, 557, 569, 596, 607, 669, 718, 782, 793, 826, 854, 886, 907, 917, 937, 959, 1001, 1022, 1048, 1066, 1071, 1082, 1111, 1133, 1146, 1186, 1194, 1221, 1232, 1242, 1262, 1283, 1296, 1301, 1320, 1323, 1331, 1342, 1350, 1356, 1370, 1386, 1402, 1411, 1432, 1492, 1494, 1495, 1504, 1510, 1524, 3020, 3024, 3035, 3037, 3040, 3050, 3050, 3056, 3067, 3078, 3087, 3089, 3096, 3100, 3116
Zero-point energy: 632.6 kJ/mol
Entropy at 298.15 K (vibrations below 60 cm^-1 counted as 60): 440.8 J/(mol K)
Rotational constants (GHz): 1.784, 0.455, 0.421

**FC(F)(F)[C@H]1CC[C@H]2CCCC[C@H]2C1, C11H17F3**

Harmonic vibrations (cm^-1): 46, 64, 115, 153, 190, 234, 267, 275, 298, 341, 363, 397, 421, 449, 473, 527, 543, 572, 588, 638, 672, 759, 787, 820, 864, 871, 896, 905, 922, 964, 995, 1007, 1014, 1029, 1068, 1086, 1095, 1123, 1126, 1138, 1159, 1173, 1182, 1202, 1221, 1251, 1266, 1288, 1297, 1309, 1312, 1324, 1344, 1352, 1370, 1372, 1380, 1385, 1390, 1397, 1404, 1418, 1432, 1486, 1490, 1496, 1500, 1505, 1508, 1515, 2999, 3009, 3015, 3019, 3021, 3025, 3043, 3050, 3052, 3063, 3064, 3065, 3076, 3080, 3088, 3098, 3102
Zero-point energy: 709.9 kJ/mol
Entropy at 298.15 K (vibrations below 60 cm^-1 counted as 60): 453.4 J/(mol K)
Rotational constants (GHz): 1.356, 0.413, 0.384

**FC(F)(F)[C@H]1CC[C@@H]2CCCC[C@H]2C1, C11H17F3**

Harmonic vibrations (cm^-1): 59, 66, 134, 138, 173, 231, 252, 285, 301, 336, 341, 409, 412, 452, 467, 498, 503, 557, 570, 592, 705, 770, 816, 851, 855, 873, 881, 920, 936, 947, 991, 1016, 1025, 1060, 1074, 1082, 1101, 1122, 1125, 1143, 1168, 1171, 1195, 1199, 1233, 1255, 1277, 1286, 1297, 1304, 1315, 1327, 1342, 1346, 1365, 1374, 1382, 1383, 1387, 1392, 1405, 1408, 1430, 1486, 1489, 1493, 1495, 1497, 1506, 1510, 2969, 2981, 3008, 3010, 3015, 3019, 3023, 3029, 3037, 3047, 3062, 3064, 3071, 3076, 3080, 3087, 3100
Zero-point energy: 708.6 kJ/mol
Entropy at 298.15 K (vibrations below 60 cm^-1 counted as 60): 455.6 J/(mol K)
Rotational constants (GHz): 1.569, 0.359, 0.316

**FC(F)(F)[C@H]1CC[C@@H]2CCCC[C@@H]2C1, C11H17F3**

Harmonic vibrations (cm^-1): 62, 70, 138, 148, 188, 212, 254, 284, 316, 340, 352, 400, 425, 450, 464, 510, 562, 576, 604, 609, 712, 760, 812, 821, 864, 868, 882, 910, 920, 947, 985, 998, 1025, 1044, 1064, 1071, 1100, 1110, 1124, 1141, 1144, 1169, 1184, 1204, 1242, 1262, 1274, 1282, 1294, 1313, 1322, 1334, 1343, 1353, 1362, 1371, 1380, 1387, 1389, 1392, 1413, 1418, 1432, 1487, 1490, 1494, 1496, 1503, 1509, 1513, 2996, 3006, 3018, 3020, 3025, 3029, 3036, 3036, 3038, 3055, 3064, 3069, 3076, 3077, 3084, 3088, 3100
Zero-point energy: 709.9 kJ/mol
Entropy at 298.15 K (vibrations below 60 cm^-1 counted as 60): 451.9 J/(mol K)
Rotational constants (GHz): 1.549, 0.377, 0.347